Conformers (computed, gas phase, atoms numbered as in the SMILES, hydrogens last, ±0.4 kJ/mol):

Cl[C@H]1C[C@@]2(Oc3coc(Oc4ccncc4)c3)CCCC[C@]2(Cl)O1:

conformer	shape	relative energy (kJ/mol)
1	C3-C4-O5-C6 69°; C4-O5-C6-C7 1°; O8-C9-O10-C11 -74°; C9-O10-C11-C12 176°; C3 on C4 equatorial; O5 on C4 axial; Cl23 on C22 axial; O24 on C22 equatorial	0.0
2	C3-C4-O5-C6 72°; C4-O5-C6-C7 -6°; O8-C9-O10-C11 -71°; C9-O10-C11-C12 -9°; C3 on C4 equatorial; O5 on C4 axial; Cl23 on C22 axial; O24 on C22 equatorial	0.0
3	C3-C4-O5-C6 82°; C4-O5-C6-C7 159°; O8-C9-O10-C11 76°; C9-O10-C11-C12 3°; C3 on C4 equatorial; O5 on C4 axial; Cl23 on C22 axial; O24 on C22 equatorial	4.8
4	C3-C4-O5-C6 72°; C4-O5-C6-C7 -3°; O8-C9-O10-C11 -178°; C9-O10-C11-C12 86°; C3 on C4 equatorial; O5 on C4 axial; Cl23 on C22 axial; O24 on C22 equatorial	8.1

Cl[C@H]1C[C@@]2(Oc3coc(Oc4ccncc4)c3)CCCC[C@@]2(Cl)O1:

conformer	shape	relative energy (kJ/mol)
1	C3-C4-O5-C6 58°; C4-O5-C6-C7 -1°; O8-C9-O10-C11 -75°; C9-O10-C11-C12 -4°; C3 on C4 equatorial; O5 on C4 axial; Cl23 on C22 equatorial; O24 on C22 axial	0.0
2	C3-C4-O5-C6 57°; C4-O5-C6-C7 4°; O8-C9-O10-C11 76°; C9-O10-C11-C12 5°; C3 on C4 equatorial; O5 on C4 axial; Cl23 on C22 equatorial; O24 on C22 axial	0.2
3	C3-C4-O5-C6 172°; C4-O5-C6-C7 -100°; O8-C9-O10-C11 -151°; C9-O10-C11-C12 28°; C3 on C4 equatorial; O5 on C4 axial; Cl23 on C22 equatorial; O24 on C22 axial	11.5
4	C3-C4-O5-C6 -40°; C4-O5-C6-C7 97°; O8-C9-O10-C11 -135°; C9-O10-C11-C12 10°; C3 on C4 axial; O5 on C4 equatorial; Cl23 on C22 axial; O24 on C22 equatorial	12.7

CC(=O)NCOOC(C)=O:

conformer	shape	relative energy (kJ/mol)
1	C1-C2-N4-C5 166°; C2-N4-C5-O6 -90°; N4-C5-O6-O7 82°; C5-O6-O7-C8 -97°; O6-O7-C8-C9 177°	0.0
2	C1-C2-N4-C5 173°; C2-N4-C5-O6 -94°; N4-C5-O6-O7 62°; C5-O6-O7-C8 80°; O6-O7-C8-C9 -176°	2.8
3	C1-C2-N4-C5 -176°; C2-N4-C5-O6 79°; N4-C5-O6-O7 64°; C5-O6-O7-C8 -121°; O6-O7-C8-C9 -6°	10.5

19
CC(=O)NCOOC(C)=O conformer 1, 0.0 kJ/mol
C -2.0602 -1.1946 0.6444
C -1.0806 -0.8151 -0.4322
O -0.1577 -1.5308 -0.7701
N -1.3001 0.4195 -0.9958
C -0.3099 1.0570 -1.8010
O 0.5929 1.8788 -1.0696
O 1.6010 1.0112 -0.5123
C 1.3346 0.6800 0.7864
C 2.3993 -0.2688 1.2464
O 0.3888 1.0595 1.4125
H -3.0596 -0.8154 0.4412
H -2.0825 -2.2750 0.7388
H -1.7087 -0.7612 1.5813
H -1.9342 1.0257 -0.5041
H -0.7811 1.7682 -2.4759
H 0.2406 0.2977 -2.3482
H 2.0714 -1.2735 0.9814
H 2.4997 -0.1906 2.3236
H 3.3463 -0.0724 0.7532

19
CC(=O)NCOOC(C)=O conformer 2, 2.8 kJ/mol
C 0.9250 -2.5118 0.8699
C 0.2399 -1.4713 0.0228
O 0.8227 -0.8652 -0.8551
N -1.0839 -1.2617 0.3080
C -1.8221 -0.2144 -0.3175
O -1.8515 0.9891 0.4409
O -0.4907 1.4442 0.5607
C -0.0810 2.0966 -0.5769
C 1.3667 2.4428 -0.4181
O -0.7784 2.2987 -1.5241
H 0.2308 -3.1141 1.4513
H 1.5118 -3.1542 0.2198
H 1.6091 -2.0050 1.5482
H -1.4673 -1.6950 1.1284
H -2.8763 -0.4726 -0.3873
H -1.4017 -0.0325 -1.3014
H 1.9421 1.5503 -0.6601
H 1.5908 2.7382 0.6030
H 1.6141 3.2381 -1.1125

19
CC(=O)NCOOC(C)=O conformer 3, 10.5 kJ/mol
C 2.5331 0.2659 0.6032
C 1.4758 -0.6904 0.1164
O 1.2063 -1.7222 0.6975
N 0.8211 -0.3168 -1.0287
C -0.2617 -1.0848 -1.5463
O -1.4920 -0.8685 -0.8701
O -1.8084 0.5255 -1.1164
C -1.9194 1.2239 0.0644
C -1.8539 0.4469 1.3404
O -2.0876 2.4036 -0.0437
H 2.1789 0.7319 1.5210
H 3.4286 -0.3012 0.8417
H 2.7718 1.0425 -0.1193
H 0.9984 0.5898 -1.4207
H -0.0759 -2.1425 -1.3795
H -0.3868 -0.8613 -2.6031
H -2.6272 -0.3179 1.3488
H -0.9019 -0.0695 1.4373
H -1.9993 1.1451 2.1573

CN(C)C[C@H](O)[C@H](O)CC#N:

conformer	shape	relative energy (kJ/mol)
1	C1-N2-C4-C5 -75°; N2-C4-C5-O6 -46°; C4-C5-O6-H21 28°; C4-C5-C7-O8 66°; C5-C7-O8-H23 45°; hydrogen bond O6-H···N2 2.05 Å; hydrogen bond O8-H···O6 2.17 Å	0.0
2	C1-N2-C4-C5 162°; N2-C4-C5-O6 -46°; C4-C5-O6-H21 28°; C4-C5-C7-O8 -63°; C5-C7-O8-H23 177°; hydrogen bond O6-H···N2 2.07 Å	2.9
3	C1-N2-C4-C5 160°; N2-C4-C5-O6 -49°; C4-C5-O6-H21 32°; C4-C5-C7-O8 -60°; C5-C7-O8-H23 -68°; hydrogen bond O6-H···N2 2.10 Å	3.6
4	C1-N2-C4-C5 73°; N2-C4-C5-O6 179°; C4-C5-O6-H21 77°; C4-C5-C7-O8 -62°; C5-C7-O8-H23 41°; hydrogen bond O8-H···N2 1.88 Å	4.8
5	C1-N2-C4-C5 161°; N2-C4-C5-O6 -45°; C4-C5-O6-H21 27°; C4-C5-C7-O8 62°; C5-C7-O8-H23 51°; hydrogen bond O6-H···N2 2.05 Å	7.3

CN(C)C[C@H](O)[C@@H](O)CC#N:

conformer	shape	relative energy (kJ/mol)
1	C1-N2-C4-C5 161°; N2-C4-C5-O6 -46°; C4-C5-O6-H21 28°; C4-C5-C7-O8 67°; C5-C7-O8-H23 41°; hydrogen bond O6-H···N2 2.06 Å; hydrogen bond O8-H···O6 2.14 Å	0.0
2	C1-N2-C4-C5 -91°; N2-C4-C5-O6 68°; C4-C5-O6-H21 -92°; C4-C5-C7-O8 73°; C5-C7-O8-H23 -53°; hydrogen bond O6-H···O8 2.15 Å; hydrogen bond O8-H···N2 1.91 Å	5.4
3	C1-N2-C4-C5 163°; N2-C4-C5-O6 -43°; C4-C5-O6-H21 24°; C4-C5-C7-O8 173°; C5-C7-O8-H23 -44°; hydrogen bond O6-H···N2 2.02 Å; hydrogen bond O8-H···O6 2.13 Å	6.7
4	C1-N2-C4-C5 -75°; N2-C4-C5-O6 -45°; C4-C5-O6-H21 27°; C4-C5-C7-O8 172°; C5-C7-O8-H23 -49°; hydrogen bond O6-H···N2 2.06 Å; hydrogen bond O8-H···O6 2.18 Å	13.1

C#CCCC(=O)O/N=C/N:

conformer	shape	relative energy (kJ/mol)
1	C2-C3-C4-C5 179°; C3-C4-C5-O6 0°; C4-C5-O7-N8 -1°; C5-O7-N8-C9 178°; N8-C9-N10-H17 -15°	0.0
2	C2-C3-C4-C5 180°; C3-C4-C5-O6 2°; C4-C5-O7-N8 -179°; C5-O7-N8-C9 -176°; N8-C9-N10-H17 -151°	0.1
3	C2-C3-C4-C5 70°; C3-C4-C5-O6 36°; C4-C5-O7-N8 -174°; C5-O7-N8-C9 -163°; N8-C9-N10-H17 151°	3.1
4	C2-C3-C4-C5 74°; C3-C4-C5-O6 8°; C4-C5-O7-N8 -1°; C5-O7-N8-C9 -179°; N8-C9-N10-H17 153°	4.7

18
C#CCCC(=O)O/N=C/N conformer 1, 0.0 kJ/mol
C -1.3972 -2.8772 -2.6514
C -1.3398 -1.7014 -2.3926
C -1.2474 -0.2833 -2.0527
C -0.4587 -0.0767 -0.7641
C -0.3608 1.3880 -0.4354
O -0.8335 2.2699 -1.0967
O 0.3136 1.7445 0.6910
N 0.8307 0.6389 1.4271
C 1.4652 1.1113 2.4314
N 2.1483 0.2863 3.2804
H -1.4521 -3.9097 -2.8904
H -2.2466 0.1367 -1.9458
H -0.7729 0.2603 -2.8685
H 0.5459 -0.4899 -0.8453
H -0.9228 -0.5993 0.0709
H 1.5280 2.1774 2.6183
H 1.9353 -0.6938 3.2038
H 2.2647 0.6182 4.2199

18
C#CCCC(=O)O/N=C/N conformer 2, 0.1 kJ/mol
C -0.4726 1.1898 4.5549
C -0.6141 1.3233 3.3654
C -0.7645 1.4565 1.9185
C -0.0662 0.3205 1.1795
C -0.2339 0.4601 -0.3127
O -0.7998 1.3521 -0.8728
O 0.3658 -0.5977 -0.9188
N 0.2799 -0.5317 -2.3397
C 0.7981 -1.6045 -2.8027
N 0.9531 -1.7698 -4.1528
H -0.3548 1.0845 5.6043
H -1.8217 1.4698 1.6562
H -0.3558 2.4117 1.5917
H 0.9989 0.3054 1.4104
H -0.4626 -0.6468 1.4876
H 1.1795 -2.3921 -2.1617
H 0.9276 -2.7166 -4.4846
H 0.4433 -1.1146 -4.7224

18
C#CCCC(=O)O/N=C/N conformer 3, 3.1 kJ/mol
C 2.0607 2.8159 0.4578
C 1.3844 2.5320 -0.4981
C 0.5700 2.1388 -1.6463
C 0.3064 0.6347 -1.6646
C -0.6392 0.2348 -0.5574
O -1.5582 0.8910 -0.1654
O -0.2983 -0.9974 -0.1013
N -1.2368 -1.5050 0.8453
C -0.6674 -2.4657 1.4671
N -1.3132 -3.1116 2.4859
H 2.6472 3.0806 1.3017
H 1.0787 2.4289 -2.5650
H -0.3824 2.6664 -1.6105
H 1.2321 0.0697 -1.5869
H -0.1767 0.3583 -2.6035
H 0.3504 -2.7746 1.2550
H -1.0578 -4.0709 2.6322
H -2.3000 -2.9261 2.5541

18
C#CCCC(=O)O/N=C/N conformer 4, 4.7 kJ/mol
C 2.7968 2.4171 -1.2197
C 1.6148 2.4164 -0.9861
C 0.1784 2.3759 -0.7209
C -0.3039 0.9713 -0.3705
C 0.1209 0.5831 1.0220
O 0.6347 1.3222 1.8123
O -0.1162 -0.6960 1.4260
N -0.7653 -1.5026 0.4477
C -0.9336 -2.6621 0.9586
N -1.6155 -3.6357 0.2817
H 3.8403 2.4298 -1.4111
H -0.0548 3.0587 0.0948
H -0.3538 2.7214 -1.6072
H -1.3920 0.9117 -0.4136
H 0.0670 0.2376 -1.0821
H -0.5905 -2.9018 1.9587
H -1.3693 -4.5816 0.5086
H -1.7579 -3.4653 -0.6995